**Reaction enthalpies from bond strengths (calculated, gas phase, 298.15 K, bond dissociation enthalpies in kcal/mol, machine-learned potential, ±0.5 kcal/mol)**

CS(=O)(=O)C1CCC(O)C1 + F (hydrogen fluoride) → CS(=O)(=O)C1CCC(F)C1 + O (water)
Broken: C-O in CS(=O)(=O)C1CCC(O)C1 96.7, F-H in F (hydrogen fluoride) 136.3
Formed: C-F in CS(=O)(=O)C1CCC(F)C1 114.3, O-H in O (water) 118.6
ΔH = 233.0 - 232.9 = 0.1 kcal/mol

N#CCC=CC=O + C (methane) → CCC=CC=O + C#N (hydrogen cyanide)
Broken: C-C in N#CCC=CC=O 101.6, C-H in C (methane) 104.7
Formed: C-C in CCC=CC=O 73.2, C-H in C#N (hydrogen cyanide) 126.3
ΔH = 206.3 - 199.5 = 6.8 kcal/mol

C#CC1COC(=O)C1S + CCl (chloromethane) → C#CC (propyne) + O=C1OCC(Cl)C1S
Broken: C-C in C#CC1COC(=O)C1S 122.0, C-Cl in CCl (chloromethane) 83.6
Formed: C-C in C#CC (propyne) 126.2, C-Cl in O=C1OCC(Cl)C1S 81.3
ΔH = 205.6 - 207.5 = -1.9 kcal/mol